# Calculated geometry (gas phase, Å, at the energy minimum)

16
C5H7NO3
O -0.078 -1.012 -0.015
H 3.282 1.806 -0.817
H 1.984 0.111 0.499
H -2.717 -1.194 -0.806
H -2.873 -2.834 -0.118
C 1.541 1.078 0.314
H -0.379 2.135 0.471
C -0.909 -2.103 -0.127
O -0.381 -3.162 -0.299
C 0.069 1.160 0.322
C 2.299 2.075 -0.452
C -2.385 -1.871 -0.023
H 1.763 2.827 -1.017
N -0.765 0.205 0.183
O 2.181 2.184 0.960
H -2.632 -1.405 0.927

Structure: CC(=O)O/N=C\[C@H]1CO1

14
C4H6FNO2
H 3.063 -2.286 0.248
H -1.808 0.092 -0.926
H 2.063 -2.135 -1.217
O 2.176 -0.013 1.050
C 1.584 -0.777 0.353
O 0.322 -0.558 -0.153
C 2.062 -2.114 -0.130
H -2.211 2.697 -0.843
C -1.367 0.826 -0.258
H 1.390 -2.894 0.219
N -0.225 0.665 0.279
F -3.371 1.768 0.500
C -2.099 2.085 0.052
H -1.578 2.644 0.825

Structure: CC(=O)O/N=C/CF

14
C4H6FNO2
C -1.579 -0.416 0.296
H -1.956 0.412 -1.639
H 1.962 -0.377 1.659
H -2.266 -0.595 1.112
O 2.378 0.594 -1.264
F -3.425 -0.846 -1.067
N -0.387 -0.120 0.633
H 3.176 0.817 1.120
C 1.689 0.422 -0.303
H 1.539 1.318 1.627
C -2.082 -0.529 -1.106
H -1.550 -1.310 -1.649
C 2.124 0.554 1.123
O 0.376 0.076 -0.541

Structure: CC(=O)O/N=C\CF

16
C4H8N2O2
N -2.140 1.247 1.885
H 1.244 -1.734 -3.564
C 0.377 -0.833 -1.856
H -0.722 0.476 3.198
O 0.787 -0.419 -0.615
H -0.354 2.059 2.577
O -0.740 -0.756 -2.267
H -2.519 0.348 1.614
H 2.325 -0.619 -2.693
C -0.760 1.086 2.292
H 1.222 0.329 1.550
H 1.996 -2.211 -2.022
H -2.181 1.814 1.048
C 0.175 0.473 1.289
N -0.272 0.129 0.150
C 1.563 -1.389 -2.588

Structure: CC(=O)O/N=C/CN